# Geometry and vibrations (computed, isolated molecules, Å, at the energy minimum)

## CN(C)c1cccc(S(=O)(=O)NCCl)c1, C9H13ClN2O2S

Frequencies (harmonic, cm-1): 16, 37, 54, 68, 121, 128, 132, 168, 199, 238, 251, 280, 286, 304, 363, 379, 422, 446, 475, 505, 527, 544, 554, 602, 621, 684, 695, 705, 788, 795, 843, 879, 895, 984, 987, 996, 1012, 1088, 1112, 1127, 1137, 1150, 1156, 1192, 1200, 1216, 1244, 1273, 1331, 1338, 1354, 1388, 1404, 1450, 1461, 1474, 1488, 1495, 1498, 1503, 1520, 1531, 1543, 1616, 1652, 2990, 2996, 3088, 3090, 3122, 3138, 3148, 3192, 3196, 3218, 3225, 3238, 3590
Zero-point energy: 581 kJ/mol
Entropy at 298.15 K (vibrations below 60 cm^-1 counted as 60): 523.4 J/(mol K)
Rotational constants (GHz): 0.697, 0.343, 0.302

28
CN(C)c1cccc(S(=O)(=O)NCCl)c1
S -1.4670 2.0621 -1.3526
Cl -2.4137 -1.4903 -1.4050
C 0.8633 -0.3825 0.8324
C 2.5264 -1.2967 -0.6782
N 1.8544 -1.3173 0.6050
C -0.6582 0.7737 2.3421
C 0.3016 0.3458 -0.2289
H 0.7843 -0.6544 2.9751
H 3.3633 -2.4985 1.3853
H 3.0213 -0.3400 -0.8792
C 2.6320 -1.7767 1.7365
H -1.0068 0.9404 3.3514
H 3.1597 -0.9615 2.2448
H 1.8213 -1.4957 -1.4833
H 0.6503 0.2292 -1.2418
O -0.5803 1.9609 -2.4653
H 1.9958 -2.2804 2.4620
H -3.6189 -0.2546 -2.9889
C -1.2294 1.4778 1.2907
H -2.0101 2.2061 1.4491
C -2.6935 -0.0457 -2.4659
C 0.3672 -0.1365 2.1260
C -0.7297 1.2391 0.0160
N -2.7997 1.1862 -1.7711
H 3.2733 -2.0849 -0.6914
O -1.9856 3.3062 -0.8934
H -3.5615 1.2832 -1.1163
H -1.8596 0.0048 -3.1553

## CN(C)[C@@H]1CC[C@@H](C(=O)O)C[C@@H]1C(C)(C)C, C13H25NO2

Frequencies (harmonic, cm-1): 38, 56, 83, 89, 104, 141, 169, 210, 224, 244, 262, 266, 280, 293, 303, 314, 328, 331, 354, 374, 387, 393, 440, 449, 481, 492, 552, 567, 594, 651, 678, 738, 758, 776, 826, 857, 879, 939, 940, 946, 953, 956, 964, 1012, 1036, 1048, 1055, 1068, 1074, 1094, 1113, 1119, 1148, 1162, 1188, 1197, 1215, 1222, 1234, 1259, 1281, 1284, 1310, 1321, 1321, 1342, 1359, 1379, 1383, 1385, 1391, 1396, 1404, 1417, 1425, 1438, 1444, 1475, 1483, 1485, 1488, 1490, 1495, 1499, 1504, 1510, 1514, 1514, 1520, 1527, 1533, 1804, 2941, 2952, 2999, 3017, 3022, 3025, 3027, 3031, 3053, 3063, 3065, 3066, 3071, 3078, 3090, 3093, 3101, 3109, 3112, 3117, 3120, 3122, 3134, 3145, 3770
Zero-point energy: 977 kJ/mol
Entropy at 298.15 K (vibrations below 60 cm^-1 counted as 60): 543.1 J/(mol K)
Rotational constants (GHz): 0.680, 0.448, 0.327

41
CN(C)[C@@H]1CC[C@@H](C(=O)O)C[C@@H]1C(C)(C)C
H -2.1359 2.3087 -1.3158
C -0.2293 -1.0888 1.7795
C 2.5270 0.4464 1.9634
H -1.5393 -0.6021 -1.8825
O -3.5394 -0.7060 -0.2641
C 2.3643 -1.1445 0.2184
H -1.6122 1.3133 -2.6730
H -4.2717 -2.1606 1.2876
C -0.0868 1.5960 -1.1265
H 0.2103 0.9752 1.6308
H 1.3157 2.1530 -2.6648
H 0.0482 -1.2650 -1.5590
H -1.4841 0.6941 0.1790
H 2.4185 -0.2786 2.7849
H 1.9446 0.9458 -1.5372
H 2.1859 1.4182 2.3185
H 3.4115 -0.9626 -0.0259
H -1.0482 -3.0712 1.5758
H 0.4587 -1.3609 2.5827
H 3.5887 0.5217 1.7290
C 0.3370 2.7613 -0.2309
C -1.2866 2.0660 -1.9564
C -0.8471 -0.8642 -1.0842
H 0.7776 0.4852 -2.7923
H -0.4470 3.0080 0.4885
C -2.8758 -1.6042 0.1864
H 1.8559 -1.4321 -0.6974
O -3.3638 -2.4458 1.1256
C 1.0600 1.2649 -2.0837
H -1.1459 -0.7473 2.2708
H 1.2531 2.5312 0.3105
C -0.5253 0.3869 -0.2570
H 2.3319 -1.9917 0.9191
C 0.3466 0.1039 0.9881
C -0.5674 -2.3234 0.9473
H 0.5179 3.6478 -0.8406
C -1.4690 -1.9697 -0.2357
H 0.3375 -2.7773 0.5467
H -1.5983 -2.8675 -0.8490
N 1.7999 0.0751 0.7637
H -1.0178 2.9608 -2.5201

## CN(C)[C@@H]1CC[C@@H](C(=O)O)C[C@H]1C(C)(C)C, C13H25NO2

Frequencies (harmonic, cm-1): 28, 54, 74, 107, 120, 129, 159, 191, 231, 248, 249, 266, 273, 285, 290, 296, 311, 337, 356, 376, 388, 399, 424, 458, 484, 493, 511, 552, 569, 607, 659, 762, 767, 804, 852, 880, 902, 932, 946, 951, 955, 966, 1004, 1025, 1035, 1045, 1070, 1080, 1084, 1110, 1114, 1124, 1136, 1141, 1182, 1189, 1209, 1231, 1253, 1264, 1280, 1284, 1305, 1314, 1316, 1335, 1348, 1366, 1371, 1377, 1386, 1391, 1397, 1418, 1423, 1434, 1444, 1472, 1482, 1487, 1492, 1494, 1495, 1500, 1506, 1509, 1510, 1516, 1522, 1526, 1537, 1812, 2948, 2964, 2984, 3015, 3020, 3021, 3024, 3028, 3029, 3038, 3045, 3063, 3068, 3080, 3085, 3092, 3093, 3098, 3110, 3111, 3119, 3122, 3127, 3156, 3770
Zero-point energy: 976 kJ/mol
Entropy at 298.15 K (vibrations below 60 cm^-1 counted as 60): 546.2 J/(mol K)
Rotational constants (GHz): 0.731, 0.363, 0.280

41
CN(C)[C@@H]1CC[C@@H](C(=O)O)C[C@H]1C(C)(C)C
C 1.4676 2.4054 0.2068
H -0.8682 0.9989 -3.2493
C -2.5005 -2.1485 2.0283
H -0.8356 1.1970 0.2394
H 1.6759 2.2356 -0.8446
C 2.4187 0.1803 0.7988
H 2.3281 2.9051 0.6557
H 0.1171 2.0156 2.5959
H -3.2848 -2.1414 3.7219
H -2.7496 -0.4278 0.8374
C 0.0826 -0.3666 -0.9317
C -0.0947 0.4015 0.3958
H 3.2811 0.6489 1.2758
C -0.0899 1.4198 -2.5980
H 2.6625 0.0149 -0.2496
H 0.7583 -1.2013 -0.7163
C -0.6959 -0.5702 1.4249
H -0.8939 -0.0506 2.3584
H 1.0182 0.5682 3.0667
C -1.2496 -0.9734 -1.3896
H -0.5723 2.0287 -1.8357
H 2.0240 -1.1514 -2.5176
H -1.9736 -0.1715 -1.5599
C 1.0331 1.4469 2.4233
H 1.9521 0.1924 -3.6613
C 1.1970 1.0885 0.9413
C -1.8098 -1.9440 -0.3644
H 0.6118 3.0786 0.2953
O -3.0286 -1.4731 3.0741
H 1.8731 2.0682 2.7357
H 2.2616 -0.7864 1.2810
C 1.3590 -0.4297 -2.9910
H 0.6318 -0.9810 -3.6056
O -2.4312 -3.3500 2.0117
N 0.7495 0.4108 -1.9795
H 0.5339 2.0767 -3.2050
H -1.1082 -1.4814 -2.3449
H -1.1213 -2.7779 -0.2131
H -2.7527 -2.3726 -0.7060
C -2.0037 -1.2194 0.9538
H 0.0271 -1.3639 1.6413

## CN(C)[C@@H]1CC[C@H](C(=O)O)C[C@H]1C(C)(C)C, C13H25NO2

Frequencies (harmonic, cm-1): 38, 61, 67, 76, 117, 158, 180, 203, 244, 256, 257, 267, 280, 290, 300, 312, 325, 352, 361, 372, 398, 414, 432, 455, 477, 508, 523, 549, 579, 590, 661, 747, 763, 804, 851, 858, 903, 927, 945, 951, 954, 966, 974, 1009, 1036, 1046, 1066, 1072, 1090, 1105, 1108, 1124, 1137, 1153, 1188, 1192, 1209, 1219, 1237, 1267, 1272, 1279, 1310, 1318, 1322, 1328, 1354, 1363, 1376, 1383, 1388, 1394, 1402, 1416, 1421, 1423, 1444, 1472, 1481, 1485, 1488, 1495, 1496, 1500, 1503, 1509, 1510, 1516, 1522, 1526, 1536, 1806, 2949, 2968, 2978, 3012, 3021, 3022, 3025, 3027, 3032, 3040, 3045, 3062, 3067, 3085, 3090, 3093, 3098, 3101, 3109, 3109, 3119, 3122, 3145, 3158, 3770
Zero-point energy: 977 kJ/mol
Entropy at 298.15 K (vibrations below 60 cm^-1 counted as 60): 542.9 J/(mol K)
Rotational constants (GHz): 0.656, 0.446, 0.337

41
CN(C)[C@@H]1CC[C@H](C(=O)O)C[C@H]1C(C)(C)C
H 0.1303 0.9362 -2.4589
C -1.4476 1.0753 1.0963
H -0.6278 -2.5299 2.5370
H 2.7358 0.8900 -0.2994
C 1.8005 -0.8186 -2.2980
H -2.2483 0.3722 0.8620
H 3.5740 -0.6571 -0.3446
H -0.8507 3.0491 0.4797
C -0.0000 1.1948 -1.4133
H 2.2823 -2.8094 -0.6385
H -0.4045 0.3542 3.7029
C -2.4877 1.0999 -1.8116
H 2.6382 -1.4934 -2.4776
H 0.7917 1.9041 -1.1539
H -1.8681 -1.2703 2.4530
H 0.9546 -1.1705 -2.8923
C -0.0888 0.3818 0.9342
C 0.1333 -0.0569 -0.5304
C 1.3608 -2.2844 -0.3798
H -3.0110 0.1464 -3.3252
H -1.3138 2.8148 -1.8779
H 0.6767 -1.0318 3.8818
H -1.2268 -1.9964 0.9689
H -2.5771 2.7376 0.3118
H -0.6784 -0.7408 -0.8154
N 0.1195 -0.6942 1.9080
H 2.0896 0.1662 -2.6633
H 1.1973 -2.3790 0.6887
O -2.2158 0.6169 -3.0452
C -1.3418 1.9153 -1.2549
H 2.5255 -0.2741 1.0220
H 0.6871 1.1239 1.1530
C 0.4262 -0.1928 3.2326
C 2.6409 -0.1700 -0.0559
C -1.5888 2.2942 0.1966
C 1.4714 -0.8154 -0.8000
H -1.5801 1.3730 2.1381
O -3.5473 0.9037 -1.2744
C -0.9623 -1.6606 1.9697
H 0.5415 -2.7747 -0.9102
H 1.2895 0.4705 3.1848